Conformers (computed, isolated molecules, atoms numbered as in the SMILES, hydrogens last, ±0.4 kJ/mol)

O=C(Br)/C=C/[C@@H](O)c1ccc([N+](=O)[O-])cc1:

conformer: shape, relative energy (kJ/mol)
- 1: O1-C2-C4-C5 -180°; C4-C5-C6-O7 -3°; C5-C6-O7-H20 178°; C5-C6-C8-C9 110°; C10-C11-N12-O13 180°, 0.0
- 2: O1-C2-C4-C5 1°; C4-C5-C6-O7 -2°; C5-C6-O7-H20 178°; C5-C6-C8-C9 107°; C10-C11-N12-O13 180°, 1.7
- 3: O1-C2-C4-C5 -178°; C4-C5-C6-O7 125°; C5-C6-O7-H20 -58°; C5-C6-C8-C9 70°; C10-C11-N12-O13 -1°, 3.2
- 4: O1-C2-C4-C5 2°; C4-C5-C6-O7 124°; C5-C6-O7-H20 -60°; C5-C6-C8-C9 -109°; C10-C11-N12-O13 2°, 4.8
- 5: O1-C2-C4-C5 179°; C4-C5-C6-O7 132°; C5-C6-O7-H20 178°; C5-C6-C8-C9 -81°; C10-C11-N12-O13 0°, 5.3

O=C(Br)/C=C\[C@@H](O)c1ccc([N+](=O)[O-])cc1:

- 1: O1-C2-C4-C5 11°; C4-C5-C6-O7 145°; C5-C6-O7-H20 -178°; C5-C6-C8-C9 100°; C10-C11-N12-O13 1°, 0.0
- 2: O1-C2-C4-C5 -22°; C4-C5-C6-O7 78°; C5-C6-O7-H20 -73°; C5-C6-C8-C9 65°; C10-C11-N12-O13 0°; hydrogen bond O7-H···O1 2.13 Å, 1.1
- 3: O1-C2-C4-C5 15°; C4-C5-C6-O7 137°; C5-C6-O7-H20 -70°; C5-C6-C8-C9 -93°; C10-C11-N12-O13 1°, 1.3

O=C(Br)/C=C\[C@@H](O)c1ccco1:

- 1: O1-C2-C4-C5 9°; C4-C5-C6-O7 147°; C5-C6-O7-H16 85°; C5-C6-C8-C9 109°, 0.0
- 2: O1-C2-C4-C5 7°; C4-C5-C6-O7 155°; C5-C6-O7-H16 173°; C5-C6-C8-C9 0°, 0.7
- 3: O1-C2-C4-C5 -16°; C4-C5-C6-O7 73°; C5-C6-O7-H16 -76°; C5-C6-C8-C9 -129°; hydrogen bond O7-H···O1 2.07 Å, 0.8
- 4: O1-C2-C4-C5 5°; C4-C5-C6-O7 -48°; C5-C6-O7-H16 63°; C5-C6-C8-C9 -131°; hydrogen bond O7-H···O1 1.86 Å, 6.4